Calculated tautomers (gas phase, 298.15 K, machine-learned potential, ±0.018 eV)

tautomer A: tautomer B; ΔH (A to B) (eV); ΔG (A to B) (eV)
COOCNC(C)=O: COOCN=C(C)O; 0.550; 0.597
COOCNC(C)=O: C=C(O)NCOOC; 0.991; 1.039
CC(=O)COP(=O)(O)O: C=C(O)COP(=O)(O)O; 0.548; 0.585
CC(=O)COP(=O)(O)O: CC(O)=COP(=O)(O)O; 0.512; 0.487
NC(=O)COP(=O)(O)O: N=C(O)COP(=O)(O)O; 0.653; 0.613
NC(=O)COP(=O)(O)O: NC(O)=COP(=O)(O)O; 1.089; 1.046
O=CCOP(=O)(O)O: O=P(O)(O)OC=CO; 0.280; 0.257
O=[N+]([O-])COP(=O)(O)O: O=P(O)(O)OC=[N+]([O-])O; 0.628; 0.617
COP(=O)(O)OCC=O: COP(=O)(O)OC=CO; 0.253; 0.241
COP(OC)OCC=O: COP(OC)OC=CO; 0.226; 0.204
CC(=O)COS(=O)(=O)O: C=C(O)COS(=O)(=O)O; 0.584; 0.632
CC(=O)COS(=O)(=O)O: CC(O)=COS(=O)(=O)O; 0.546; 0.522